**Electron affinities of radicals (computed, gas phase, 298.15 K, ±2 kJ/mol)**

| radical | anion | electron affinity (kJ/mol) |
| --- | --- | --- |
| CN(C)C1=NC(C(C)(C)C)=C[N]1 | CN(C)c1nc(C(C)(C)C)c[n-]1 | 176.5 |
| CCC(=O)C=C(C)[O] | CCC(=O)C=C(C)[O-] | 268.2 |
| C=CC(=O)OCC[NH] | C=CC(=O)OCC[NH-] | 102.7 |
| O=C([CH]F)Nc1ccccc1 | O=C([CH-]F)Nc1ccccc1 | 174.2 |
| O=C(CF)[N]c1ccccc1 | O=C(CF)[N-]c1ccccc1 | 291.7 |